## Computed bond lengths and angles (isolated molecules, atoms numbered as in the SMILES, hydrogens last)

### CC(=O)Oc1ccc2ccc(CO)cc2n1

bond: length (Å)
C1-C2: 1.496
C2=O3: 1.199
C2-O4: 1.364
O4-C5: 1.387
C5:C6: 1.413
C6:C7: 1.365
C7:C8: 1.415
C8:C9: 1.416
C9:C10: 1.369
C10:C11: 1.418
C11-C12: 1.504
C12-O13: 1.420
C11:C14: 1.373
C14:C15: 1.414
C15:N16: 1.366
N16:C5: 1.295
C15:C8: 1.413

angle: value (degrees)
C1-C2-O3: 126.5
C1-C2-O4: 110.0
O3-C2-O4: 123.5
C2-O4-C5: 117.4
O4-C5-C6: 119.0
O4-C5-N16: 115.0
C6-C5-N16: 125.8
C5-C6-C7: 117.5
C6-C7-C8: 119.5
C7-C8-C9: 123.2
C7-C8-C15: 117.7
C9-C8-C15: 119.2
C8-C9-C10: 120.4
C9-C10-C11: 120.6

### CC(=O)Oc1ccc2ccc(F)nc2c1

bond: length (Å)
C1-C2: 1.497
C2=O3: 1.198
C2-O4: 1.366
O4-C5: 1.389
C5:C6: 1.408
C6:C7: 1.370
C7:C8: 1.414
C8:C9: 1.416
C9:C10: 1.365
C10:C11: 1.412
C11-F12: 1.335
C11:N13: 1.287
N13:C14: 1.368
C14:C15: 1.411
C15:C5: 1.367
C14:C8: 1.415

angle: value (degrees)
C1-C2-O3: 126.5
C1-C2-O4: 109.9
O3-C2-O4: 123.6
C2-O4-C5: 117.3
O4-C5-C6: 120.0
O4-C5-C15: 117.7
C6-C5-C15: 122.2
C5-C6-C7: 119.1
C6-C7-C8: 120.7
C7-C8-C9: 123.0
C7-C8-C14: 119.3
C9-C8-C14: 117.7
C8-C9-C10: 119.6
C9-C10-C11: 116.8

### CC(=O)Oc1ccc2ccc([N+](=O)[O-])nc2c1

bond: length (Å)
C1-C2: 1.496
C2=O3: 1.197
C2-O4: 1.368
O4-C5: 1.387
C5:C6: 1.412
C6:C7: 1.368
C7:C8: 1.416
C8:C9: 1.412
C9:C10: 1.370
C10:C11: 1.406
C11-N12: 1.494
N12=O13: 1.213
N12-O14: 1.225
C11:N15: 1.295
N15:C16: 1.360
C16:C17: 1.414
C17:C5: 1.365
C16:C8: 1.417

angle: value (degrees)
C1-C2-O3: 126.7
C1-C2-O4: 110.0
O3-C2-O4: 123.3
C2-O4-C5: 117.2
O4-C5-C6: 119.9
O4-C5-C17: 117.9
C6-C5-C17: 122.0
C5-C6-C7: 119.5
C6-C7-C8: 120.5
C7-C8-C9: 123.0
C7-C8-C16: 119.1
C9-C8-C16: 117.9
C8-C9-C10: 119.7
C9-C10-C11: 116.5

### CC(=O)c1ccc2ccc(C3CC3)nc2c1

bond: length (Å)
C1-C2: 1.507
C2=O3: 1.215
C2-C4: 1.495
C4:C5: 1.418
C5:C6: 1.367
C6:C7: 1.417
C7:C8: 1.414
C8:C9: 1.366
C9:C10: 1.421
C10-C11: 1.479
C11-C12: 1.510
C12-C13: 1.491
C10:N14: 1.316
N14:C15: 1.361
C15:C16: 1.415
C16:C4: 1.375
C15:C7: 1.414
C13-C11: 1.511

angle: value (degrees)
C1-C2-O3: 121.0
C1-C2-C4: 118.7
O3-C2-C4: 120.3
C2-C4-C5: 118.1
C2-C4-C16: 121.8
C5-C4-C16: 120.0
C4-C5-C6: 120.3
C5-C6-C7: 120.5
C6-C7-C8: 123.3
C6-C7-C15: 119.4
C8-C7-C15: 117.2
C7-C8-C9: 119.2
C8-C9-C10: 119.6
C9-C10-C11: 119.5

### CC(=O)c1ccc2ccc(C=O)cc2n1

bond: length (Å)
C1-C2: 1.500
C2=O3: 1.213
C2-C4: 1.505
C4:C5: 1.416
C5:C6: 1.367
C6:C7: 1.414
C7:C8: 1.419
C8:C9: 1.367
C9:C10: 1.418
C10-C11: 1.478
C11=O12: 1.209
C10:C13: 1.373
C13:C14: 1.415
C14:N15: 1.361
N15:C4: 1.316
C14:C7: 1.416

angle: value (degrees)
C1-C2-O3: 122.9
C1-C2-C4: 117.7
O3-C2-C4: 119.5
C2-C4-C5: 118.8
C2-C4-N15: 117.2
C5-C4-N15: 124.1
C4-C5-C6: 118.7
C5-C6-C7: 119.3
C6-C7-C8: 122.9
C6-C7-C14: 117.7
C8-C7-C14: 119.5
C7-C8-C9: 120.5
C8-C9-C10: 120.0
C9-C10-C11: 120.1

### CC(=O)c1ccc2ccc(C=O)nc2c1

bond: length (Å)
C1-C2: 1.506
C2=O3: 1.214
C2-C4: 1.497
C4:C5: 1.419
C5:C6: 1.367
C6:C7: 1.417
C7:C8: 1.415
C8:C9: 1.367
C9:C10: 1.414
C10-C11: 1.489
C11=O12: 1.208
C10:N13: 1.316
N13:C14: 1.361
C14:C15: 1.416
C15:C4: 1.374
C14:C7: 1.417

angle: value (degrees)
C1-C2-O3: 121.3
C1-C2-C4: 118.7
O3-C2-C4: 120.0
C2-C4-C5: 118.0
C2-C4-C15: 122.0
C5-C4-C15: 120.0
C4-C5-C6: 120.6
C5-C6-C7: 120.5
C6-C7-C8: 123.0
C6-C7-C14: 119.1
C8-C7-C14: 117.9
C7-C8-C9: 119.2
C8-C9-C10: 118.4
C9-C10-C11: 120.2